Acidities (computed, isolated molecules, 298.15 K, from a machine-learned potential, ±0.5 kcal/mol)

C[Si](C)(C)CN1CNC(O)(F)C1:

| ion formed | atom | deprotonation enthalpy (kcal/mol) |
| --- | --- | --- |
| C[Si](C)(C)CN1CNC([O-])(F)C1 | O | 350.5 |
| C[Si](C)(C)CN1C[N-]C(O)(F)C1 | N | 365.8 |

CN(C)CNC(=O)C(N)C(N)=O:

| ion formed | atom | deprotonation enthalpy (kcal/mol) |
| --- | --- | --- |
| CN(C)C[N-]C(=O)C(N)C(N)=O | N | 346.6 |
| CN(C)CNC(=O)[C-](N)C(N)=O | C | 348.8 |
| CN(C)CNC(=O)C(N)C([NH-])=O | N | 353.8 |

OCC1(F)CCC(S)C1:

| ion formed | atom | deprotonation enthalpy (kcal/mol) |
| --- | --- | --- |
| OCC1(F)CCC([S-])C1 | S | 346.5 |
| [O-]CC1(F)CCC(S)C1 | O | 363.6 |

CC(=O)OC=CC=CC1CCC1:

| ion formed | atom | deprotonation enthalpy (kcal/mol) |
| --- | --- | --- |
| [CH2-]C(=O)OC=CC=CC1CCC1 | C | 359.7 |

CC(=O)CC(C)(C)NC(C)=O:

| ion formed | atom | deprotonation enthalpy (kcal/mol) |
| --- | --- | --- |
| CC(=O)[CH-]C(C)(C)NC(C)=O | C | 350.4 |
| [CH2-]C(=O)CC(C)(C)NC(C)=O | C | 350.8 |
| CC(=O)CC(C)(C)[N-]C(C)=O | N | 353.5 |
| [CH2-]C(=O)NC(C)(C)CC(C)=O | C | 370.1 |

CC(=O)CC=C=CCl:

| ion formed | atom | deprotonation enthalpy (kcal/mol) |
| --- | --- | --- |
| CC(=O)[CH-]C=C=CCl | C | 341.4 |
| [CH2-]C(=O)CC=C=CCl | C | 357.9 |

C=CCCC(O)c1ccc(N)cc1:

| ion formed | atom | deprotonation enthalpy (kcal/mol) |
| --- | --- | --- |
| C=CCCC(O)c1ccc([NH-])cc1 | N | 361.5 |
| C=CCCC([O-])c1ccc(N)cc1 | O | 368.4 |

N#Cc1ccc2cccc(CO)c2c1:

| ion formed | atom | deprotonation enthalpy (kcal/mol) |
| --- | --- | --- |
| N#Cc1ccc2cccc(C[O-])c2c1 | O | 359.9 |

C#CCC=CCF:

| ion formed | atom | deprotonation enthalpy (kcal/mol) |
| --- | --- | --- |
| [C-]#CCC=CCF | C | 376.0 |

CC(=O)On1cccc1:

| ion formed | atom | deprotonation enthalpy (kcal/mol) |
| --- | --- | --- |
| [CH2-]C(=O)On1cccc1 | C | 357.8 |